Enthalpies of isomers, computed (isolated molecules, 298.15 K)

**C8H7BrOS (±0.2 kcal/mol)**

| isomer | enthalpy above the lowest of these (kcal/mol) |
| --- | --- |
| O=C[C@@H](Br)/C=C\c1cccs1 | 1.4 |
| O=C[C@@H](Br)/C=C/c1cccs1 | 0.0 |

**C10H7F2NO2 (±0.7 kcal/mol)**

| isomer | enthalpy above the lowest of these (kcal/mol) |
| --- | --- |
| O=[N+]([O-])c1ccc(C2=C[C@@H]2C(F)F)cc1 | 15.9 |
| O=[N+]([O-])c1ccc(CC#CC(F)F)cc1 | 8.8 |
| O=[N+]([O-])c1ccc(C=C=CC(F)F)cc1 | 0.8 |
| O=[N+]([O-])c1ccc(C#CCC(F)F)cc1 | 0.0 |

**C10H16F3N3O (±0.7 kcal/mol)**

| isomer | enthalpy above the lowest of these (kcal/mol) |
| --- | --- |
| C=C[C@@]1(C)NCN(/C=N/OC(F)(F)F)[C@@H]1CC | 31.0 |
| O/N=C/[C@@]1(C(F)(F)F)CCN[C@H]2NCCC[C@H]21 | 16.2 |
| CC(=O)[C@@H]1C[C@@H]2C[C@H](N(N)C(F)(F)F)C[C@@H]2N1 | 0.0 |

**C14H24F2N2O3Si (±0.3 kcal/mol)**

| isomer | enthalpy above the lowest of these (kcal/mol) |
| --- | --- |
| CCNC[Si@@](C)(c1occ(CCO)c1N)[C@@H](C=O)C(C)(F)F | 1.0 |
| CCNC[Si@@](C)(c1occ(CCO)c1N)[C@H](C=O)C(C)(F)F | 0.0 |

**C10H21NSi (±0.2 kcal/mol)**

| isomer | enthalpy above the lowest of these (kcal/mol) |
| --- | --- |
| CN(C)/C=C\[C@@H]1C[C@@H]1[Si](C)(C)C | 3.7 |
| CN(C)/C=C\[C@@H]1C[C@H]1[Si](C)(C)C | 2.8 |
| CN(C)/C=C/[C@@H]1C[C@@H]1[Si](C)(C)C | 0.9 |
| CN(C)/C=C/[C@@H]1C[C@H]1[Si](C)(C)C | 0.0 |

**C10H17NO2 (±0.2 kcal/mol)**

| isomer | enthalpy above the lowest of these (kcal/mol) |
| --- | --- |
| CN(C)C(=O)/C=C/[C@@H](O)C1CCC1 | 1.5 |
| CN(C)C(=O)/C=C\[C@@H](O)C1CCC1 | 0.0 |